Distorted molecules: computed forces (kcal/mol/Å, ±0.2) and positions (Å); atoms in the order of the SMILES, hydrogens last

**O=C(O)[C@@H](Cc1ccc([N+](=O)[O-])cc1)C1CC1**

Energy above the relaxed shape: 13.6 kcal/mol

atom Fx Fy Fz x y z
O1 -6.5 4.9 -10.1 -1.089 -2.487 0.151
C2 8.2 -27.9 3.4 -0.818 -1.610 0.933
O3 0.8 13.5 8.2 -0.141 -1.908 2.059
C4 63.7 35.4 27.5 -1.215 -0.176 0.809
C5 29.4 -3.6 40.4 -1.053 0.338 -0.643
C6 -40.8 53.9 9.2 0.418 0.269 -1.063
C7 3.8 -46.3 -8.6 1.271 1.356 -0.784
C8 0.3 26.6 9.2 2.590 1.281 -1.193
C9 -17.7 -45.7 -7.9 3.011 0.211 -1.931
N10 17.5 39.3 9.4 4.395 0.136 -2.356
O11 -13.0 -10.4 0.6 5.148 1.069 -2.041
O12 4.2 -27.5 -14.6 4.745 -0.798 -3.026
C13 22.9 57.0 15.8 2.153 -0.885 -2.244
C14 0.2 -58.7 -25.0 0.843 -0.767 -1.824
C15 -54.0 -4.2 7.8 -2.556 0.001 1.344
C16 -47.8 13.0 -19.8 -2.961 1.295 1.980
C17 -31.3 -17.3 -17.5 -2.821 0.105 2.839
H18 -1.6 1.6 -4.4 -0.010 -2.865 2.080
H19 -19.7 -24.6 -32.4 -0.526 0.437 1.534
H20 -0.4 12.2 -5.2 -1.434 1.342 -0.630
H21 -11.2 -14.9 -24.1 -1.693 -0.271 -1.220
H22 -10.9 22.6 13.0 0.953 2.156 -0.185
H23 1.3 -3.3 -3.4 3.274 2.080 -0.941
H24 2.9 -18.9 -12.1 2.556 -1.683 -2.800
H25 9.2 13.6 7.2 0.143 -1.579 -2.094
H26 5.1 4.5 6.4 -3.336 -0.508 0.764
H27 21.1 15.3 4.3 -2.249 2.068 2.025
H28 23.7 -14.0 5.3 -3.983 1.700 1.766
H29 11.2 6.4 -5.6 -3.725 -0.376 3.231
H30 29.6 -2.7 23.1 -1.988 0.055 3.458

**C[C@@H](CO)c1ccc([N+](=O)[O-])cc1**

Energy above the relaxed shape: 147.1 kcal/mol

atom Fx Fy Fz x y z
C1 40.7 -20.4 -36.0 -1.936 1.471 1.498
C2 -81.2 41.4 114.0 -1.267 0.003 1.170
C3 10.5 -54.8 -67.5 -2.438 -0.803 0.654
O4 67.2 33.6 -50.4 -2.101 -2.265 0.379
C5 -30.3 14.9 -144.7 -0.021 0.053 0.495
C6 -15.2 76.6 -49.4 1.061 -0.740 0.800
C7 -248.3 192.1 -148.4 2.216 -0.624 0.044
C8 -31.7 -55.5 16.4 2.165 0.163 -1.174
N9 -234.1 150.1 -129.7 3.458 0.029 -2.008
O10 213.5 -130.0 117.3 4.360 -0.464 -1.632
O11 -16.1 -4.5 21.4 3.391 0.556 -3.157
C12 67.7 -108.3 239.8 0.853 0.668 -1.783
C13 245.1 -140.3 119.5 -0.220 0.687 -0.926
H14 -2.9 4.8 0.6 -1.132 2.041 1.962
H15 -4.6 -11.9 27.7 -2.201 1.988 0.532
H16 -7.3 2.5 -8.0 -2.728 1.341 2.228
H17 5.1 -9.4 -2.9 -1.104 -0.320 2.208
H18 28.0 20.0 -14.0 -3.343 -0.956 1.311
H19 -9.5 -15.3 33.6 -2.665 -0.338 -0.373
H20 -78.3 13.0 66.2 -1.258 -2.322 -0.327
H21 7.7 -45.0 75.4 1.082 -0.918 1.788
H22 264.2 -158.0 76.9 2.922 -1.090 0.264
H23 15.6 96.3 -193.6 1.020 1.086 -2.584
H24 -205.9 107.9 -64.2 -0.950 1.121 -1.242

**CC/C=C\Cc1ccc(N)cc1**

Energy above the relaxed shape: 270.8 kcal/mol

atom Fx Fy Fz x y z
C1 12.1 -26.6 27.3 3.533 1.085 1.130
C2 -467.7 285.8 -7.4 3.370 -0.437 0.644
C3 303.4 126.0 57.5 2.496 -0.413 -0.790
C4 -181.7 -76.6 -128.9 1.509 -1.000 -1.189
C5 -33.3 12.9 79.7 0.449 -1.672 -0.441
C6 117.8 -215.6 -51.7 -0.918 -0.809 -0.239
C7 -6.3 -128.4 -100.6 -2.090 -1.386 -0.366
C8 -122.2 -356.1 -86.5 -3.139 -0.563 -0.486
C9 -6.5 447.7 136.8 -3.230 0.546 -0.065
N10 110.5 13.4 83.5 -4.446 1.317 0.015
C11 9.8 -344.4 -135.3 -2.039 1.381 0.370
C12 -254.7 218.0 44.5 -0.802 0.375 0.044
H13 40.2 -10.4 -6.6 2.497 1.548 1.283
H14 -29.4 1.8 -27.5 4.125 1.059 2.122
H15 -22.6 -8.8 -0.9 4.223 1.684 0.493
H16 407.9 -231.6 -47.6 4.081 -0.844 0.580
H17 -1.7 -8.5 18.8 2.682 -0.914 1.308
H18 -73.7 -42.1 53.0 3.403 0.213 -1.657
H19 13.0 0.4 20.3 1.215 -0.887 -2.270
H20 1.7 -2.1 -23.5 0.182 -2.708 -0.607
H21 -6.8 -1.5 3.7 0.865 -1.737 0.576
H22 -14.9 55.8 49.8 -2.050 -2.445 -0.980
H23 53.0 51.7 -2.7 -4.169 -1.238 -0.632
H24 26.3 23.2 4.1 -4.452 2.295 -0.113
H25 -128.4 -73.0 -87.5 -5.153 1.044 -0.465
H26 18.1 169.6 63.8 -1.874 2.237 0.704
H27 236.1 119.2 63.9 -0.067 0.804 0.314

**O=C1[C@@H](Cl)CC[C@@H]1c1ccc(F)cc1**

Energy above the relaxed shape: 14.2 kcal/mol

atom Fx Fy Fz x y z
O1 -51.9 -8.1 67.7 -0.484 -1.558 2.104
C2 53.2 5.8 -71.9 0.247 -1.454 1.211
C3 21.8 -31.0 39.0 1.770 -1.546 1.272
Cl4 -7.3 27.9 -2.5 2.149 -3.395 1.344
C5 -69.9 27.5 -6.3 2.326 -0.960 0.023
C6 -6.3 -29.9 5.4 1.207 -1.283 -1.007
C7 30.4 -4.3 7.6 -0.135 -1.161 -0.261
C8 -42.0 77.4 -13.4 -0.722 0.182 -0.289
C9 60.3 -112.3 6.9 -0.146 1.381 -0.849
C10 -32.6 77.9 -4.0 -0.715 2.571 -0.810
C11 -21.5 4.1 13.1 -1.982 2.693 -0.263
F12 9.7 -13.6 -2.4 -2.585 3.914 -0.233
C13 26.9 26.1 -24.4 -2.667 1.606 0.286
C14 4.6 -37.3 15.2 -2.018 0.389 0.232
H15 -5.5 -5.8 -13.5 2.172 -1.159 2.227
H16 41.4 -11.4 -8.6 3.254 -1.311 -0.269
H17 11.1 -2.9 -1.0 2.296 0.128 0.175
H18 2.9 4.4 0.5 1.306 -2.335 -1.303
H19 4.5 10.3 -8.3 1.218 -0.712 -1.913
H20 -3.3 -6.6 -6.7 -0.879 -1.891 -0.537
H21 -14.1 6.5 2.6 0.869 1.271 -1.268
H22 -6.3 -9.3 4.4 -0.219 3.458 -1.218
H23 -9.8 -2.3 7.1 -3.655 1.750 0.658
H24 3.7 6.8 -6.3 -2.522 -0.472 0.689

**CO[C@@H](O)/C=C/C(=O)CC(=O)O**

Energy above the relaxed shape: 190.5 kcal/mol

atom Fx Fy Fz x y z
C1 -79.8 128.8 -72.5 -1.092 3.593 1.023
O2 -1.7 -101.1 -3.3 -1.169 2.381 0.485
C3 181.0 -18.5 -100.1 -0.458 1.553 1.342
O4 -7.8 34.0 88.9 -0.813 1.267 2.551
C5 -188.3 170.2 -238.4 0.120 0.226 0.653
C6 68.5 35.9 213.3 -0.274 0.077 -0.886
C7 28.2 9.8 97.8 0.200 -1.122 -1.458
O8 -25.1 -85.6 -145.5 -0.340 -1.226 -2.489
C9 13.8 -0.9 21.9 1.046 -2.206 -0.647
C10 23.5 -8.4 317.2 1.518 -3.504 -1.438
O11 16.6 41.9 -84.6 1.880 -4.363 -0.564
O12 -1.9 -128.4 -173.0 0.989 -3.725 -2.472
H13 -54.3 -24.0 33.3 -0.020 4.103 0.840
H14 49.8 22.3 -18.5 -1.795 3.588 1.943
H15 49.6 -12.9 69.9 -1.850 4.157 0.083
H16 -16.9 -16.5 -2.6 0.515 2.148 1.489
H17 -83.3 -55.6 13.3 -1.576 0.810 2.408
H18 95.0 -106.1 85.5 0.664 -0.349 1.167
H19 9.3 -8.7 14.8 -0.890 0.778 -1.463
H20 71.6 40.7 -70.7 0.183 -2.704 0.344
H21 -73.1 -8.3 -1.2 2.144 -1.826 -0.295
H22 -74.9 91.4 -45.5 0.415 -3.069 -2.658

**C=C[C@@H](CN)S/C=C\OC(F)(F)F**

Energy above the relaxed shape: 254.1 kcal/mol

atom Fx Fy Fz x y z
C1 230.2 -58.6 -325.8 -1.890 -2.597 0.632
C2 -379.5 -263.3 -116.1 -0.318 -2.283 0.081
C3 279.5 306.6 221.5 0.330 -1.434 0.623
C4 20.6 90.8 -33.2 1.831 -2.070 0.984
N5 -103.0 -111.3 68.4 2.978 -1.169 1.611
S6 20.1 -25.1 15.6 0.748 0.095 -0.563
C7 -126.2 -28.8 -27.2 -0.768 0.784 -0.457
C8 374.9 -49.1 49.0 -1.263 1.883 -0.972
O9 -93.0 -122.1 63.0 -0.050 2.954 -1.379
C10 -31.0 -117.2 33.2 -0.558 4.170 -1.539
F11 -19.1 54.0 43.8 -1.387 4.009 -2.649
F12 -11.6 -10.7 -77.8 -1.016 4.702 -0.291
F13 95.3 155.2 -49.6 0.485 4.708 -1.860
H14 -41.1 -49.3 -23.1 -2.282 -3.373 0.121
H15 -54.7 126.3 301.8 -1.980 -2.251 1.423
H16 6.8 -7.5 2.0 -0.121 -2.678 -0.904
H17 -23.3 -38.9 -38.4 0.175 -0.788 1.591
H18 21.7 -26.4 -34.3 2.140 -2.232 0.002
H19 5.2 -37.3 31.7 1.578 -2.935 1.490
H20 44.8 20.3 -31.4 2.413 -1.027 2.515
H21 -3.4 62.9 -29.3 2.997 -0.382 1.065
H22 67.8 3.2 17.2 -1.850 0.185 -0.466
H23 -281.0 126.4 -61.0 -2.022 2.270 -1.165

**CC(=O)O[C@@H](CCl)C(N)=O**

Energy above the relaxed shape: 91.6 kcal/mol

atom Fx Fy Fz x y z
C1 72.2 -111.5 -83.6 2.560 -0.777 -0.886
C2 79.6 357.3 193.6 1.567 -0.161 -0.279
O3 -32.0 -136.8 -75.5 1.996 1.170 0.417
O4 -143.1 -97.6 -23.4 0.394 -0.323 -0.097
C5 1.3 20.0 10.9 -0.557 0.489 0.594
C6 4.4 -0.3 -2.6 -0.971 1.697 -0.222
Cl7 -0.3 -0.6 -0.3 -1.616 1.204 -1.810
C8 -2.5 -4.8 -2.1 -1.776 -0.347 0.958
N9 -0.3 -1.4 0.0 -1.734 -1.651 0.618
O10 5.1 0.4 -1.9 -2.697 0.180 1.550
H11 10.8 -16.4 -9.5 2.571 -1.755 -0.410
H12 10.7 -14.6 -14.3 2.174 -0.900 -1.896
H13 -11.7 12.0 9.9 3.561 -0.365 -0.912
H14 5.0 -1.4 -3.4 -0.116 0.851 1.524
H15 1.9 -1.8 0.8 -0.125 2.350 -0.398
H16 0.0 -2.0 1.2 -1.761 2.220 0.306
H17 0.6 0.0 0.1 -2.560 -2.200 0.772
H18 -1.7 -0.6 0.1 -1.010 -1.989 0.013

**CC(=O)N/C=C\C=C\C(F)(F)F**

Energy above the relaxed shape: 182.3 kcal/mol

atom Fx Fy Fz x y z
C1 338.3 -78.5 -125.3 -2.338 2.983 -0.673
C2 -55.8 108.6 221.6 -1.665 2.181 0.385
O3 49.5 -106.7 -130.3 -2.022 2.932 1.650
N4 2.1 -14.6 -170.9 -0.842 1.103 0.473
C5 -161.3 244.4 47.2 -0.236 0.319 1.456
C6 118.1 -212.4 -3.7 0.461 -0.657 1.300
C7 20.1 73.1 63.9 0.713 -1.384 0.013
C8 -61.8 40.9 -222.9 1.590 -2.365 0.120
C9 35.4 -111.8 -49.1 2.060 -2.895 -1.195
F10 -87.4 40.1 26.8 3.529 -3.071 -1.493
F11 6.4 54.1 21.8 1.708 -4.290 -1.364
F12 28.4 6.4 5.8 1.433 -2.328 -2.217
H13 -76.4 -61.6 13.8 -1.315 4.011 -0.846
H14 -197.4 81.5 45.3 -3.170 3.329 -0.519
H15 -26.7 20.9 31.0 -2.120 2.469 -1.694
H16 -23.3 21.7 58.9 -0.566 0.761 -0.542
H17 18.3 -21.2 30.3 -0.563 0.913 2.302
H18 -7.3 7.9 -33.2 0.839 -1.116 2.264
H19 -12.9 -28.5 -9.6 0.617 -0.717 -0.843
H20 93.6 -64.2 178.8 2.058 -2.600 0.875